## Reaction energies (calculated, gas phase, 298.15 K, ±3 kJ/mol)

reaction: type; reaction enthalpy (kJ/mol); ΔG (kJ/mol)
- CCn1nc(F)c(C)c1C + chlorine, ClCl → CCn1nc(F)c(CCl)c1C + hydrogen chloride, Cl: chlorination of a saturated carbon; -117; -112
- CCn1nc(F)c(C)c1C + chlorine, ClCl → CCn1nc(F)c(C)c1CCl + hydrogen chloride, Cl: chlorination of a saturated carbon; -111; -107